Distorted molecules: calculated positions (Å), relaxed positions (Å), forces (eV/Å, ±0.009) and work on the way back, half of force times distance (eV); atoms in the order of the SMILES, hydrogens last

COOC(=O)Cc1ccc(N)cc1

atom  x (Å)   y (Å)   z (Å)   x0 (Å)  y0 (Å)  z0 (Å)  Fx (eV/Å)  Fy (eV/Å)  Fz (eV/Å)  work (eV)
C1    -1.825  -0.171  -3.085  -1.825  -0.171  -3.085  0.038      0.006      -0.024     0.000
O2    -2.688  0.821   -2.551  -2.688  0.821   -2.551  -0.022     -0.001     0.008      0.000
O3    -2.025  1.359   -1.392  -2.025  1.359   -1.392  0.003      -0.013     0.041      0.000
C4    -2.308  0.621   -0.278  -2.308  0.621   -0.278  0.031      0.065      -0.024     0.000
O5    -2.994  -0.357  -0.260  -2.994  -0.357  -0.260  -0.015     -0.050     0.010      0.000
C6    -1.553  1.208   0.891   -1.553  1.208   0.891   0.007      0.192      -0.073     0.000
C7    -0.201  0.545   1.001   -0.201  0.545   1.001   -1.225     0.972      -0.202     0.000
C8    -0.093  -0.781  1.423   -0.093  -0.781  1.423   -6.225     4.495      -0.795     0.000
C9    1.120   -1.099  1.396   1.141   -1.408  1.494   1.903      -14.205    4.501      2.435
C10   2.307   -0.724  1.140   2.307   -0.724  1.140   5.022      4.650      -2.124     0.000
N11   3.555   -1.334  1.271   3.555   -1.334  1.271   -0.596     -0.424     0.252      0.000
C12   2.202   0.601   0.716   2.202   0.601   0.716   1.067      1.025      -0.452     0.000
C13   0.961   1.221   0.647   0.961   1.221   0.647   -0.067     0.222      -0.067     0.000
H14   -0.861  0.260   -3.351  -0.861  0.260   -3.351  -0.021     -0.002     0.003      0.000
H15   -1.703  -0.997  -2.387  -1.703  -0.997  -2.387  -0.006     -0.012     0.006      0.000
H16   -2.341  -0.516  -3.978  -2.341  -0.516  -3.978  0.003      0.002      0.000      0.000
H17   -2.155  1.020   1.777   -2.155  1.020   1.777   0.015      -0.007     0.009      0.000
H18   -1.437  2.281   0.757   -1.437  2.281   0.757   -0.043     0.020      -0.007     0.000
H19   -0.987  -1.329  1.691   -0.987  -1.329  1.691   0.465      -0.303     0.045      0.000
H20   1.207   -2.434  1.833   1.207   -2.434  1.833   -0.097     3.217      -1.075     0.000
H21   4.269   -0.947  0.678   4.269   -0.947  0.678   -0.127     0.075      -0.035     0.000
H22   3.534   -2.338  1.209   3.534   -2.338  1.209   -0.088     -0.075     0.053      0.000
H23   3.096   1.149   0.445   3.096   1.149   0.445   -0.024     0.193      -0.062     0.000
H24   0.901   2.248   0.309   0.901   2.248   0.309   0.000      -0.043     0.015      0.000

Sum of the work: 2.435 eV. Energy above the relaxed shape: 2.853 eV

N#CC[C@H]1C=CCC[C@@H]1[N+](=O)[O-]

atom  x (Å)   y (Å)   z (Å)   x0 (Å)  y0 (Å)  z0 (Å)  Fx (eV/Å)  Fy (eV/Å)  Fz (eV/Å)  work (eV)
N1    2.503   -2.448  -0.217  2.457   -2.420  -0.219  -3.216     1.995      3.270      0.099
C2    1.715   -1.979  0.570   1.691   -2.004  0.541   3.292      -2.121     -3.704     0.041
C3    0.732   -1.421  1.486   0.708   -1.442  1.468   -1.377     -0.824     -0.893     0.033
C4    0.124   -0.097  0.978   0.092   -0.141  0.928   -2.140     -1.576     -1.297     0.101
C5    1.136   0.948   0.679   1.148   0.902   0.680   1.221      -2.019     3.965      0.056
C6    1.160   1.697   -0.351  1.157   1.712   -0.378  -2.511     1.159      -4.125     0.068
C7    0.056   1.721   -1.494  0.092   1.701   -1.434  1.345      -1.389     4.051      0.160
C8    -1.110  0.913   -1.032  -1.142  0.929   -0.981  -2.740     0.485      2.305      0.106
C9    -0.764  -0.466  -0.385  -0.703  -0.381  -0.350  2.193      6.379      2.558      0.383
N10   -1.928  -1.183  -0.042  -1.906  -1.214  -0.016  2.701      -0.935     -1.373     0.026
O11   -2.747  -0.855  0.697   -2.725  -0.729  0.752   -3.931     3.742      4.192      0.308
O12   -1.934  -2.254  -0.514  -1.986  -2.322  -0.522  0.047      -5.407     -2.898     0.194
H13   -0.079  -2.203  1.639   -0.064  -2.190  1.652   0.905      0.946      -0.142     0.012
H14   1.241   -1.302  2.396   1.204   -1.244  2.418   0.455      0.358      1.468      0.018
H15   -0.645  0.198   1.708   -0.607  0.216   1.689   0.410      0.193      -0.064     0.010
H16   1.981   1.023   1.440   1.944   0.964   1.413   -1.150     -0.094     -1.000     0.038
H17   1.915   2.373   -0.518  1.971   2.416   -0.495  1.762      1.406      -0.140     0.078
H18   -0.208  2.728   -1.619  -0.189  2.725   -1.683  -0.317     1.194      -0.769     0.020
H19   0.458   1.216   -2.303  0.496   1.265   -2.351  0.969      -0.266     -2.072     0.062
H20   -1.734  1.515   -0.217  -1.697  1.502   -0.238  1.250      -1.177     -1.588     0.047
H21   -1.806  0.754   -1.851  -1.807  0.734   -1.820  -0.149     -0.110     -0.175     -0.002
H22   -0.108  -0.955  -0.999  -0.133  -0.985  -1.054  0.979      -1.939     -1.570     0.060

Sum of the work: 1.918 eV. Energy above the relaxed shape: 1.949 eV

COC(=O)[C@H](O)/C=C/C(=O)F

atom  x (Å)   y (Å)   z (Å)   x0 (Å)  y0 (Å)  z0 (Å)  Fx (eV/Å)  Fy (eV/Å)  Fz (eV/Å)  work (eV)
C1    2.406   0.786   -2.080  2.181   0.799   -2.072  -9.008     -5.639     -0.590     0.974
O2    1.724   0.480   -0.734  1.603   0.533   -0.782  1.559      -0.048     -1.447     -0.061
C3    1.150   -0.678  -0.733  1.007   -0.648  -0.675  -3.938     -1.901     -1.275     0.216
O4    0.888   -1.488  -1.645  0.938   -1.475  -1.549  2.017      1.770      0.870      0.104
C5    0.350   -0.910  0.503   0.399   -0.869  0.703   2.496      2.704      6.043      0.721
O6    -0.073  -2.192  0.645   -0.164  -2.145  0.764   -0.925     8.687      22.308     1.574
C7    -0.698  0.220   0.953   -0.594  0.215   1.010   5.142      -0.557     -1.412     0.229
C8    -1.910  -0.075  1.360   -1.881  -0.037  1.246   2.125      0.109      -1.816     0.136
C9    -2.651  1.052   1.487   -2.851  1.018   1.553   -14.474    -4.874     5.014      1.696
O10   -4.034  0.837   1.909   -4.008  0.885   1.770   7.022      0.676      -2.698     0.295
F11   -2.389  2.221   1.537   -2.295  2.252   1.573   3.315      5.829      -0.559     0.236
H12   2.508   1.681   -1.900  2.573   1.806   -2.009  3.623      8.792      1.339      0.594
H13   1.406   0.929   -2.767  1.421   0.724   -2.842  2.576      -1.192     0.899      0.108
H14   2.940   -0.052  -2.262  2.975   0.087   -2.275  2.448      -1.565     -1.157     -0.058
H15   1.223   -0.773  1.457   1.221   -0.787  1.425   -2.134     -0.056     -2.395     0.041
H16   -0.066  -2.454  -0.052  -0.036  -2.541  -0.108  -0.107     -9.757     -23.383    1.078
H17   -0.244  1.270   1.024   -0.212  1.226   1.041   -0.803     -1.683     -0.210     0.022
H18   -2.317  -1.000  1.107   -2.272  -1.043  1.227   -0.933     -1.295     0.468      0.035

Sum of the work: 7.939 eV. Energy above the relaxed shape: 7.988 eV